Computed bonds broken and formed (gas phase, 298.15 K, bond dissociation enthalpies in kcal/mol, ±0.6 kcal/mol)

C#CC1CCCC(C#C)N1 + chlorine (ClCl) → chloroacetylene (C#CCl) + C#CC1CCCC(Cl)N1; broken C-C in C#CC1CCCC(C#C)N1 117.3, Cl-Cl in chlorine (ClCl) 57.8; formed C-Cl in chloroacetylene (C#CCl) 109.6, C-Cl in C#CC1CCCC(Cl)N1 83.5; ΔH 175.1 - 193.1 = -18.0 kcal/mol

C#CC1CCCC(NC(C)=O)N1 + chloromethane (CCl) → propyne (C#CC) + CC(=O)NC1CCCC(Cl)N1; broken C-C in C#CC1CCCC(NC(C)=O)N1 117.3, C-Cl in chloromethane (CCl) 83.6; formed C-C in propyne (C#CC) 126.2, C-Cl in CC(=O)NC1CCCC(Cl)N1 84.1; ΔH 200.9 - 210.3 = -9.4 kcal/mol